## Tautomers (computed, gas phase, 298.15 K, from a machine-learned potential, ±1.5 kJ/mol)

tautomer A: tautomer B; ΔH (A to B) (kJ/mol); ΔG (A to B) (kJ/mol)
- O=CCC(Cl)CC=O: OC=CC(Cl)C=CO; 67; 69
- O=CCC(Cl)CC=O: O=CCC(Cl)C=CO; 37; 36